## Computed bond strengths (isolated molecules, 298.15 K, machine-learned potential, ±3 kJ/mol)

### C#CC(C)Oc1cnc(C#Cc2cc(NC(C)=O)ncn2)nc1Cl

bond	radicals formed	bond dissociation enthalpy (kJ/mol)
C-C	C#CC(C)Oc1cn[c]nc1Cl + [C]#Cc1cc(NC(C)=O)ncn1	567.9
C-C	[C]#Cc1ncc(OC(C)C#C)c(Cl)n1 + CC(=O)Nc1c[c]ncn1	562.3
C-H	[C]#CC(C)Oc1cnc(C#Cc2cc(NC(C)=O)ncn2)nc1Cl + hydrogen atom ([H])	559.6
C-C	[C]#C + C[CH]Oc1cnc(C#Cc2cc(NC(C)=O)ncn2)nc1Cl	502.0
C-H	C#CC(C)Oc1cnc(C#Cc2[c]c(NC(C)=O)ncn2)nc1Cl + hydrogen atom ([H])	484.6
C-N	C#CC(C)Oc1cnc(C#Cc2c[c]ncn2)nc1Cl + CC([NH])=O	467.5
N-H	C#CC(C)Oc1cnc(C#Cc2cc([N]C(C)=O)ncn2)nc1Cl + hydrogen atom ([H])	455.9
C-H	C#CC(C)Oc1cnc(C#Cc2cc(NC(C)=O)n[c]n2)nc1Cl + hydrogen atom ([H])	455.7
C-H	C#CC(C)Oc1[c]nc(C#Cc2cc(NC(C)=O)ncn2)nc1Cl + hydrogen atom ([H])	444.0
C-O	C#CC(C)[O] + CC(=O)Nc1cc(C#Cc2nc[c]c(Cl)n2)ncn1	438.2
C-H	C#CC([CH2])Oc1cnc(C#Cc2cc(NC(C)=O)ncn2)nc1Cl + hydrogen atom ([H])	436.7
C-H	C#CC(C)Oc1cnc(C#Cc2cc(NC([CH2])=O)ncn2)nc1Cl + hydrogen atom ([H])	410.7
C-N	C#CC(C)Oc1cnc(C#Cc2cc([NH])ncn2)nc1Cl + acetyl radical (C[C]=O)	381.7
C-Cl	C#CC(C)Oc1[c]nc(C#Cc2cc(NC(C)=O)ncn2)nc1 + chlorine atom ([Cl])	376.1
C-C	C#CC(C)Oc1cnc(C#Cc2cc(N[C]=O)ncn2)nc1Cl + methyl radical ([CH3])	374.1
C-H	C#C[C](C)Oc1cnc(C#Cc2cc(NC(C)=O)ncn2)nc1Cl + hydrogen atom ([H])	361.6
C-C	C#C[CH]Oc1cnc(C#Cc2cc(NC(C)=O)ncn2)nc1Cl + methyl radical ([CH3])	335.9
C-O	C#C[CH]C + CC(=O)Nc1cc(C#Cc2ncc([O])c(Cl)n2)ncn1	223.8

### C#CC(CO)c1ncno1

bond	radicals formed	bond dissociation enthalpy (kJ/mol)
C-H	[C]#CC(CO)c1ncno1 + hydrogen atom ([H])	560.4
C-H	C#CC(CO)c1n[c]no1 + hydrogen atom ([H])	499.2
C-C	[C]#C + OC[CH]c1ncno1	473.5
O-H	C#CC(C[O])c1ncno1 + hydrogen atom ([H])	452.5
C-C	C#C[CH]CO + [c]1ncno1	425.3
C-O	C#CC([CH2])c1ncno1 + hydroxyl radical ([OH])	413.0
C-H	C#CC([CH]O)c1ncno1 + hydrogen atom ([H])	404.6
C-H	C#C[C](CO)c1ncno1 + hydrogen atom ([H])	342.7
C-C	C#C[CH]c1ncno1 + [CH2]O	294.3

### C#CC(F)(F)c1[nH]c(CO)cc1C(C)C

bond	radicals formed	bond dissociation enthalpy (kJ/mol)
C-H	[C]#CC(F)(F)c1[nH]c(CO)cc1C(C)C + hydrogen atom ([H])	559.9
C-H	C#CC(F)(F)c1[nH]c(CO)[c]c1C(C)C + hydrogen atom ([H])	498.2
C-C	[C]#C + CC(C)c1cc(CO)[nH]c1[C](F)F	481.3
C-C	C#CC(F)(F)c1[nH][c]cc1C(C)C + [CH2]O	451.2
C-C	C#CC(F)(F)c1[c]cc(CO)[nH]1 + isopropyl radical (C[CH]C)	450.5
C-C	C#C[C](F)F + CC(C)c1[c][nH]c(CO)c1	445.8
O-H	C#CC(F)(F)c1[nH]c(C[O])cc1C(C)C + hydrogen atom ([H])	440.6
C-H	C#CC(F)(F)c1[nH]c(CO)cc1C([CH2])C + hydrogen atom ([H])	426.1
C-F	C#C[C](F)c1[nH]c(CO)cc1C(C)C + fluorine atom ([F])	400.6
N-H	C#CC(F)(F)C1=C(C(C)C)C=C(CO)[N]1 + hydrogen atom ([H])	382.3
C-H	C#CC(F)(F)c1[nH]c(CO)cc1[C](C)C + hydrogen atom ([H])	372.1
C-H	C#CC(F)(F)c1[nH]c([CH]O)cc1C(C)C + hydrogen atom ([H])	357.5
C-O	C#CC(F)(F)c1[nH]c([CH2])cc1C(C)C + hydroxyl radical ([OH])	333.8
C-C	C#CC(F)(F)c1[nH]c(CO)cc1[CH]C + methyl radical ([CH3])	325.3

### C#CC(F)(F)c1c(C)c(C(=O)OC)c2cn[nH]c2c1S(N)(=O)=O

bond	radicals formed	bond dissociation enthalpy (kJ/mol)
C-H	[C]#CC(F)(F)c1c(C)c(C(=O)OC)c2cn[nH]c2c1S(N)(=O)=O + hydrogen atom ([H])	560.6
C-H	C#CC(F)(F)c1c(C)c(C(=O)OC)c2[c]n[nH]c2c1S(N)(=O)=O + hydrogen atom ([H])	495.5
C-C	[C]#C + COC(=O)c1c(C)c([C](F)F)c(S(N)(=O)=O)c2[nH]ncc12	472.6
N-H	C#CC(F)(F)c1c(C)c(C(=O)OC)c2c(c1S(N)(=O)=O)[N]N=C2 + hydrogen atom ([H])	452.3
N-H	C#CC(F)(F)c1c(C)c(C(=O)OC)c2cn[nH]c2c1S([NH])(=O)=O + hydrogen atom ([H])	452.0
C-C	C#CC(F)(F)c1c(C)[c]c2cn[nH]c2c1S(N)(=O)=O + CO[C]=O	431.6
C-H	C#CC(F)(F)c1c(C)c(C(=O)O[CH2])c2cn[nH]c2c1S(N)(=O)=O + hydrogen atom ([H])	416.7
C-F	C#C[C](F)c1c(C)c(C(=O)OC)c2cn[nH]c2c1S(N)(=O)=O + fluorine atom ([F])	409.6
C-O	C#CC(F)(F)c1c(C)c([C]=O)c2cn[nH]c2c1S(N)(=O)=O + methoxy radical (C[O])	408.1
C-C	C#CC(F)(F)c1[c]c(C(=O)OC)c2cn[nH]c2c1S(N)(=O)=O + methyl radical ([CH3])	406.3
C-H	C#CC(F)(F)c1c([CH2])c(C(=O)OC)c2cn[nH]c2c1S(N)(=O)=O + hydrogen atom ([H])	382.0
C-C	C#C[C](F)F + COC(=O)c1c(C)[c]c(S(N)(=O)=O)c2[nH]ncc12	373.2
C-O	C#CC(F)(F)c1c(C)c(C([O])=O)c2cn[nH]c2c1S(N)(=O)=O + methyl radical ([CH3])	364.4
C-S	C#CC(F)(F)c1[c]c2[nH]ncc2c(C(=O)OC)c1C + N[S](=O)=O	332.5
N-S	C#CC(F)(F)c1c(C)c(C(=O)OC)c2cn[nH]c2c1[S](=O)=O + amino radical ([NH2])	318.7

### C#CC(F)(F)c1cccc(O)c1

bond	radicals formed	bond dissociation enthalpy (kJ/mol)
C-H	[C]#CC(F)(F)c1cccc(O)c1 + hydrogen atom ([H])	560.9
C-H	C#CC(F)(F)c1[c]c(O)ccc1 + hydrogen atom ([H])	480.0
C-H	C#CC(F)(F)c1[c]ccc(O)c1 + hydrogen atom ([H])	479.5
C-C	[C]#C + Oc1cccc([C](F)F)c1	477.2
C-H	C#CC(F)(F)c1cc[c]c(O)c1 + hydrogen atom ([H])	476.2
C-H	C#CC(F)(F)c1c[c]cc(O)c1 + hydrogen atom ([H])	473.4
C-O	C#CC(F)(F)c1c[c]ccc1 + hydroxyl radical ([OH])	467.9
C-C	C#C[C](F)F + Oc1c[c]ccc1	413.7
C-F	C#C[C](F)c1cccc(O)c1 + fluorine atom ([F])	404.8
O-H	C#CC(F)(F)c1cccc([O])c1 + hydrogen atom ([H])	371.5